Computed conformers (gas phase, atoms numbered as in the SMILES, hydrogens last, machine-learned potential, ±0.1 kcal/mol)

**C=C/C=C(\C(=O)Cc1ccccc1)N(C)C**

conformer	shape	relative energy (kcal/mol)
1	C1-C2-C3-C4 -179°; C3-C4-C5-O6 -49°; C4-C5-C7-C8 -68°; C5-C7-C8-C9 -74°; C3-C4-N14-C15 -3°	0.00
2	C1-C2-C3-C4 -179°; C3-C4-C5-O6 -50°; C4-C5-C7-C8 -70°; C5-C7-C8-C9 -82°; C3-C4-N14-C15 130°	0.03
3	C1-C2-C3-C4 -178°; C3-C4-C5-O6 -51°; C4-C5-C7-C8 -74°; C5-C7-C8-C9 -83°; C3-C4-N14-C15 -1°	0.07
4	C1-C2-C3-C4 -177°; C3-C4-C5-O6 -99°; C4-C5-C7-C8 71°; C5-C7-C8-C9 -91°; C3-C4-N14-C15 8°	2.23

**N[C@H](Cl)Cc1ccc(Cl)cc1**

conformer	shape	relative energy (kcal/mol)
1	H12-N1-C2-Cl3 64°; N1-C2-C4-C5 54°; C2-C4-C5-C6 -89°	0.00
2	H12-N1-C2-Cl3 64°; N1-C2-C4-C5 -171°; C2-C4-C5-C6 -99°	0.97
3	H12-N1-C2-Cl3 58°; N1-C2-C4-C5 -71°; C2-C4-C5-C6 -97°	1.28
4	H12-N1-C2-Cl3 178°; N1-C2-C4-C5 -64°; C2-C4-C5-C6 -81°	4.04
5	H12-N1-C2-Cl3 69°; N1-C2-C4-C5 -63°; C2-C4-C5-C6 -76°	5.04

**C[P@](C[C@H](CF)[C@H]1CCO1)c1cccc(Br)c1**

conformer	shape	relative energy (kcal/mol)
1	C1-P2-C3-C4 -173°; P2-C3-C4-C5 -78°; C3-C4-C5-F6 -62°; C3-C4-C7-C8 -161°; C1-P2-C11-C12 -89°	0.00
2	C1-P2-C3-C4 -172°; P2-C3-C4-C5 -81°; C3-C4-C5-F6 174°; C3-C4-C7-C8 -159°; C1-P2-C11-C12 -94°	0.32
3	C1-P2-C3-C4 171°; P2-C3-C4-C5 -173°; C3-C4-C5-F6 -57°; C3-C4-C7-C8 67°; C1-P2-C11-C12 -130°	1.20
4	C1-P2-C3-C4 -60°; P2-C3-C4-C5 -97°; C3-C4-C5-F6 -62°; C3-C4-C7-C8 -165°; C1-P2-C11-C12 -171°	1.79
5	C1-P2-C3-C4 97°; P2-C3-C4-C5 65°; C3-C4-C5-F6 172°; C3-C4-C7-C8 -160°; C1-P2-C11-C12 58°	2.64